Enthalpies of isomers of C9H12O3 (calculated, isolated molecules, 298.15 K, ±0.9 kJ/mol):

| isomer | ΔH relative to the lowest isomer listed (kJ/mol) |
| --- | --- |
| C=C[C@H](C=O)O/C=C\CC(C)=O | 0.3 |
| C=C[C@H](C=O)O/C=C/CC(C)=O | 0.0 |